**Geometry, computed (isolated molecules, Å, at the energy minimum)**

30
C11H14N2O3
N -1.47 3.10 -3.33
C 1.25 -0.11 2.10
N -0.27 -1.92 1.64
C -0.92 -2.88 0.76
H 2.29 -0.40 2.24
H -1.89 -3.12 1.18
H 1.05 2.28 -3.55
C 1.07 -1.04 -0.26
C 1.11 0.75 -2.03
H -0.34 -3.81 0.74
H 0.91 -2.00 -0.77
C 0.40 0.06 -1.04
C -0.93 0.40 -0.81
H 2.15 0.50 -2.21
H -0.47 0.31 3.31
O -0.79 3.68 -4.16
O 0.65 -1.19 4.20
H -2.58 1.67 -1.39
H 1.25 0.86 1.60
C -0.82 2.05 -2.54
C 0.51 1.74 -2.79
H 1.07 0.78 4.04
C 0.57 0.01 3.45
H -1.49 -0.10 -0.04
H -1.05 -2.53 -0.26
H 0.17 -1.84 3.66
H 2.15 -0.87 -0.26
O -2.64 3.34 -3.10
C -1.55 1.40 -1.56
C 0.60 -1.11 1.17

Structure: C/N=C(/CCO)Cc1ccc([N+](=O)[O-])cc1

23
C6H14N2O
H 1.25 -2.29 0.50
H -0.91 -1.75 -2.39
H 0.40 -0.57 -2.61
N -1.10 0.77 0.49
H 0.81 -2.87 -1.10
C 1.07 -1.98 -0.53
H 2.08 1.86 2.27
H -2.46 -0.72 -0.20
C 1.24 0.45 0.90
C 1.11 1.64 1.84
H 1.97 0.68 0.12
C -0.06 0.06 0.24
C -2.40 0.35 0.02
H -3.13 0.60 0.78
C -0.46 -0.84 -1.99
H 1.64 -0.40 1.46
O 0.68 2.81 1.18
H -2.69 0.90 -0.88
N -0.05 -1.06 -0.61
H 1.99 -1.56 -0.95
H 0.43 1.38 2.65
H -1.19 -0.04 -2.05
H -0.20 2.57 0.85

Structure: C/N=C(/CCO)N(C)C

19
C5H11NO2
C -2.15 0.43 0.46
H 1.01 -2.31 1.07
C 1.18 1.32 -1.76
O 0.05 0.91 -0.98
H 1.94 1.76 -1.13
N 1.48 -0.48 0.11
H -0.66 -0.28 1.83
H 0.79 2.05 -2.46
C 0.31 -0.02 -0.03
H 2.71 -1.85 1.07
H 1.60 0.46 -2.28
C -0.91 -0.38 0.77
H -1.95 1.49 0.61
H -2.95 0.13 1.14
H 1.58 -1.03 2.14
H -1.97 0.52 -1.45
C 1.70 -1.47 1.15
H -1.13 -1.44 0.60
O -2.64 0.20 -0.85

Structure: C/N=C(\CCO)OC